## Conformers, calculated (gas phase, atoms numbered as in the SMILES, hydrogens last, machine-learned potential, ±0.4 kJ/mol)

### C/C(=C(\S)CCO)[C@@H]1CO1

conformer: shape, relative energy (kJ/mol)
1: C2-C3-S4-H14 160°; C2-C3-C5-C6 116°; C3-C5-C6-O7 -55°; C5-C6-O7-H19 67°; C1-C2-C8-C9 120°, 0.00
2: C2-C3-S4-H14 -177°; C2-C3-C5-C6 103°; C3-C5-C6-O7 -59°; C5-C6-O7-H19 58°; C1-C2-C8-C9 -65°, 4.33
3: C2-C3-S4-H14 -170°; C2-C3-C5-C6 81°; C3-C5-C6-O7 -65°; C5-C6-O7-H19 -50°; C1-C2-C8-C9 -87°; hydrogen bond O7-H···O10 2.22 Å, 4.64
4: C2-C3-S4-H14 147°; C2-C3-C5-C6 -102°; C3-C5-C6-O7 -71°; C5-C6-O7-H19 -76°; C1-C2-C8-C9 -73°, 6.51
5: C2-C3-S4-H14 20°; C2-C3-C5-C6 -97°; C3-C5-C6-O7 67°; C5-C6-O7-H19 -173°; C1-C2-C8-C9 111°, 7.13

### C/C(=C\C(=N/O)C(F)F)c1cnsc1

1: C2-C3-C4-N5 57°; C4-N5-O6-H19 177°; C3-C4-C7-F8 -54°; C1-C2-C10-C11 -174°, 0.00
2: C2-C3-C4-N5 57°; C4-N5-O6-H19 177°; C3-C4-C7-F8 -55°; C1-C2-C10-C11 -27°, 2.15
3: C2-C3-C4-N5 55°; C4-N5-O6-H19 177°; C3-C4-C7-F8 -56°; C1-C2-C10-C11 30°, 2.57